Computed electron affinities of radicals (gas phase, 298.15 K, machine-learned potential, ±1.9 kJ/mol):

radical	anion	electron affinity (kJ/mol)
[O]Nc1cn[nH]n1	[O-]Nc1cn[nH]n1	97.9
[O]Nc1cccs1	[O-]Nc1cccs1	108.1
O[N]c1cn[nH]c1S	O[N-]c1cn[nH]c1S	111.2
[O]Nc1cccc(O)c1	[O-]Nc1cccc(O)c1	113.5
O[N]c1cccs1	O[N-]c1cccs1	117.7
[O]Nc1cncs1	[O-]Nc1cncs1	129.8
O[N]c1cccc(O)c1	O[N-]c1cccc(O)c1	139.3
O[N]c1cncs1	O[N-]c1cncs1	141.6
O[N]c1cn[nH]n1	O[N-]c1cn[nH]n1	144.1
[O]Nc1cnsn1	[O-]Nc1cnsn1	146.3
[O]Nc1cncnc1	[O-]Nc1cncnc1	148.4
O[N]c1ccccc1O	O[N-]c1ccccc1O	152.5
[O]Nc1cnon1	[O-]Nc1cnon1	152.6
[O]Nc1cnccn1	[O-]Nc1cnccn1	153.2
[O]Nc1ccns1	[O-]Nc1ccns1	156.4
O[N]c1cncnc1	O[N-]c1cncnc1	176.4
O[N]c1ccns1	O[N-]c1ccns1	179.5
[O]Nc1cncnn1	[O-]Nc1cncnn1	180.3
O[N]c1cnsn1	O[N-]c1cnsn1	200.2
O[N]c1cnon1	O[N-]c1cnon1	204.3
O[N]c1cnccn1	O[N-]c1cnccn1	204.6
[O]c1cccc(NO)c1	[O-]c1cccc(NO)c1	222.9
[O]c1ccccc1NO	[O-]c1ccccc1NO	226.9
O[N]c1cncnn1	O[N-]c1cncnn1	235.7
ONc1cn[nH]c1[S]	ONc1cn[nH]c1[S-]	242.8
ONC1=C(S)[N]N=C1	ONc1cn[n-]c1S	275.8
ONC1=N[N]N=C1	ONc1cn[n-]n1	293.6